# Bond dissociation enthalpies (calculated, isolated molecules, 298.15 K, machine-learned potential, ±0.02 eV)

## CC(=O)OC1CCN(Cl)C(=O)C1

bond  radicals formed                                   bond dissociation enthalpy (eV)
Cl-N  CC(=O)OC1CC[N]C(=O)C1 + chlorine atom, [Cl]       2.748
C-O   CC([O])=O + O=C1C[CH]CCN1Cl                       3.911
C-H   CC(=O)OC1C[CH]N(Cl)C(=O)C1 + hydrogen atom, [H]   4.069
C-C   methyl radical, [CH3] + O=[C]OC1CCN(Cl)C(=O)C1    4.122
C-H   CC(=O)OC1[CH]C(=O)N(Cl)CC1 + hydrogen atom, [H]   4.174
C-H   [CH2]C(=O)OC1CCN(Cl)C(=O)C1 + hydrogen atom, [H]  4.270
C-H   CC(=O)O[C]1CCN(Cl)C(=O)C1 + hydrogen atom, [H]    4.341
C-H   CC(=O)OC1[CH]CN(Cl)C(=O)C1 + hydrogen atom, [H]   4.395
C-O   acetyl radical, C[C]=O + [O]C1CCN(Cl)C(=O)C1      4.417

## CC(=O)OC1CCN(OC(C)=O)C(=O)C1

bond  radicals formed                                        bond dissociation enthalpy (eV)
N-O   CC(=O)OC1CC[N]C(=O)C1 + CC([O])=O                      2.631
C-O   CC(=O)OC1CCN([O])C(=O)C1 + acetyl radical, C[C]=O      3.151
C-O   CC([O])=O + CC(=O)ON1CC[CH]CC1=O                       3.913
C-H   CC(=O)OC1C[CH]N(OC(C)=O)C(=O)C1 + hydrogen atom, [H]   4.070
C-C   methyl radical, [CH3] + CC(=O)ON1CCC(O[C]=O)CC1=O      4.122
C-C   CC(=O)OC1CCN(O[C]=O)C(=O)C1 + methyl radical, [CH3]    4.146
C-H   CC(=O)OC1[CH]C(=O)N(OC(C)=O)CC1 + hydrogen atom, [H]   4.177
C-H   [CH2]C(=O)OC1CCN(OC(C)=O)C(=O)C1 + hydrogen atom, [H]  4.286
C-H   [CH2]C(=O)ON1CCC(OC(C)=O)CC1=O + hydrogen atom, [H]    4.298
C-H   CC(=O)O[C]1CCN(OC(C)=O)C(=O)C1 + hydrogen atom, [H]    4.346
C-H   CC(=O)OC1[CH]CN(OC(C)=O)C(=O)C1 + hydrogen atom, [H]   4.388
C-O   acetyl radical, C[C]=O + CC(=O)ON1CCC([O])CC1=O        4.416

## CC(=O)OC1CCN([N+](=O)[O-])C(=O)C1

bond  radicals formed                                             bond dissociation enthalpy (eV)
N-N   CC(=O)OC1CC[N]C(=O)C1 + O=[N+][O-]                          1.944
C-O   CC([O])=O + O=C1C[CH]CCN1[N+](=O)[O-]                       3.909
C-C   methyl radical, [CH3] + O=[C]OC1CCN([N+](=O)[O-])C(=O)C1    4.144
C-H   CC(=O)OC1C[CH]N([N+](=O)[O-])C(=O)C1 + hydrogen atom, [H]   4.152
C-H   CC(=O)OC1[CH]C(=O)N([N+](=O)[O-])CC1 + hydrogen atom, [H]   4.168
C-H   [CH2]C(=O)OC1CCN([N+](=O)[O-])C(=O)C1 + hydrogen atom, [H]  4.278
C-H   CC(=O)O[C]1CCN([N+](=O)[O-])C(=O)C1 + hydrogen atom, [H]    4.352
C-O   acetyl radical, C[C]=O + [O]C1CCN([N+](=O)[O-])C(=O)C1      4.435
C-H   CC(=O)OC1[CH]CN([N+](=O)[O-])C(=O)C1 + hydrogen atom, [H]   4.438

## CC(=O)OC1CCN(c2ccccc2)C(=O)C1

bond  radicals formed                                         bond dissociation enthalpy (eV)
C-O   CC([O])=O + O=C1C[CH]CCN1c1ccccc1                       3.861
C-H   CC(=O)OC1C[CH]N(c2ccccc2)C(=O)C1 + hydrogen atom, [H]   3.968
C-C   methyl radical, [CH3] + O=[C]OC1CCN(c2ccccc2)C(=O)C1    4.099
C-H   CC(=O)OC1[CH]C(=O)N(c2ccccc2)CC1 + hydrogen atom, [H]   4.117
C-H   [CH2]C(=O)OC1CCN(c2ccccc2)C(=O)C1 + hydrogen atom, [H]  4.281
C-H   CC(=O)O[C]1CCN(c2ccccc2)C(=O)C1 + hydrogen atom, [H]    4.298
C-H   CC(=O)OC1[CH]CN(c2ccccc2)C(=O)C1 + hydrogen atom, [H]   4.368
C-O   acetyl radical, C[C]=O + [O]C1CCN(c2ccccc2)C(=O)C1      4.392
C-N   CC(=O)OC1CC[N]C(=O)C1 + phenyl radical, [c]1ccccc1      4.540
C-H   CC(=O)OC1CCN(c2[c]cccc2)C(=O)C1 + hydrogen atom, [H]    4.852
C-H   CC(=O)OC1CCN(c2c[c]ccc2)C(=O)C1 + hydrogen atom, [H]    4.884
C-H   CC(=O)OC1CCN(c2cc[c]cc2)C(=O)C1 + hydrogen atom, [H]    4.910

## CC(=O)OC1CCNC(=O)C1

bond  radicals formed                               bond dissociation enthalpy (eV)
C-O   CC([O])=O + O=C1C[CH]CCN1                     3.902
C-H   CC(=O)OC1C[CH]NC(=O)C1 + hydrogen atom, [H]   3.959
C-C   methyl radical, [CH3] + O=[C]OC1CCNC(=O)C1    4.098
C-H   CC(=O)OC1[CH]C(=O)NCC1 + hydrogen atom, [H]   4.153
C-H   [CH2]C(=O)OC1CCNC(=O)C1 + hydrogen atom, [H]  4.269
C-H   CC(=O)O[C]1CCNC(=O)C1 + hydrogen atom, [H]    4.333
C-H   CC(=O)OC1[CH]CNC(=O)C1 + hydrogen atom, [H]   4.370
C-O   acetyl radical, C[C]=O + [O]C1CCNC(=O)C1      4.393
N-H   CC(=O)OC1CC[N]C(=O)C1 + hydrogen atom, [H]    4.680

## CC(=O)ON1CCC(Br)CC1=O

bond  radicals formed                                 bond dissociation enthalpy (eV)
N-O   CC([O])=O + O=C1CC(Br)CC[N]1                    2.642
C-Br  CC(=O)ON1CC[CH]CC1=O + bromine atom, [Br]       3.063
C-O   acetyl radical, C[C]=O + [O]N1CCC(Br)CC1=O      3.166
C-H   CC(=O)ON1CCC(Br)[CH]C1=O + hydrogen atom, [H]   4.060
C-H   CC(=O)ON1[CH]CC(Br)CC1=O + hydrogen atom, [H]   4.077
C-C   methyl radical, [CH3] + O=[C]ON1CCC(Br)CC1=O    4.177
C-H   CC(=O)ON1CC[C](Br)CC1=O + hydrogen atom, [H]    4.247
C-H   CC(=O)ON1C[CH]C(Br)CC1=O + hydrogen atom, [H]   4.251
C-H   [CH2]C(=O)ON1CCC(Br)CC1=O + hydrogen atom, [H]  4.298